Heats of reaction, calculated (gas phase, 298.15 K, ±3 kJ/mol):

reaction: ΔH (kJ/mol)
O=C(O)n1cncn1 + nitric acid, O[N+](=O)[O-] → O=C(O)n1ncnc1[N+](=O)[O-] + water, O: -54.0
O=C(O)n1cncn1 + chlorine, ClCl → O=C(O)n1ncnc1Cl + hydrogen chloride, Cl: -95.4
O=C(O)n1cncn1 + methanol, CO → COC(=O)n1cncn1 + water, O: -12.2
O=C(O)n1cncn1 + nitric acid, O[N+](=O)[O-] → O=C(O)n1cnc([N+](=O)[O-])n1 + water, O: -79.4
O=C(O)n1cncn1 + methylamine, CN → CNC(=O)n1cncn1 + water, O: -49.4
O=C(O)n1cncn1 + chlorine, ClCl → O=C(O)n1cnc(Cl)n1 + hydrogen chloride, Cl: -108.3
O=C(O)n1nccn1 + chlorine, ClCl → O=C(O)n1ncc(Cl)n1 + hydrogen chloride, Cl: -105.2
O=C(O)n1nccn1 + methylamine, CN → CNC(=O)n1nccn1 + water, O: -46.4
O=C(O)n1nccn1 + nitric acid, O[N+](=O)[O-] → O=C(O)n1ncc([N+](=O)[O-])n1 + water, O: -85.5
O=C(O)n1nccn1 + methanol, CO → COC(=O)n1nccn1 + water, O: -13.7
O=C(S)C1CCCCC1 + methane, C → methylcyclohexane, CC1CCCCC1 + O=CS: 41.7
O=C(S)C1CCCCC1 + chlorine, ClCl → O=C(S)C1CCCC(Cl)C1 + hydrogen chloride, Cl: -133.1
O=C(S)C1CCCCC1 + chlorine, ClCl → O=C(S)C1CCC(Cl)CC1 + hydrogen chloride, Cl: -133.3
O=C(S)c1ncno1 + nitric acid, O[N+](=O)[O-] → O=C(S)c1nc([N+](=O)[O-])no1 + water, O: -65.9
O=C(S)c1ncno1 + methane, C → Cc1ncno1 + O=CS: -2.7
O=C(S)c1ncno1 + chlorine, ClCl → O=C(S)c1nc(Cl)no1 + hydrogen chloride, Cl: -103.3
O=CC(S)c1ccoc1 + hydrogen, [H][H] → OCC(S)c1ccoc1: -81.2
O=CC(S)c1ccoc1 + nitric acid, O[N+](=O)[O-] → O=CC(S)c1coc([N+](=O)[O-])c1 + water, O: -104.1
O=CC(S)c1ccoc1 + hydrogen peroxide, OO → O=C(O)C(S)c1ccoc1 + water, O: -363.8
O=CC(S)c1ccoc1 + methane, C → acetaldehyde, CC=O + SCc1ccoc1: 10.9
O=CC(S)c1ccoc1 + methylamine, CN → CN=CC(S)c1ccoc1 + water, O: -22.7
O=CC(S)c1ccoc1 + methanol, CO → COC(O)C(S)c1ccoc1: -64.2
O=CC(S)c1ccoc1 + nitric acid, O[N+](=O)[O-] → O=CC(S)c1ccoc1[N+](=O)[O-] + water, O: -106.4
O=CC(S)c1ccoc1 + hydrogen cyanide, C#N → N#CC(O)C(S)c1ccoc1: -62.8
O=CC1(B(O)O)CS1 + hydrogen peroxide, OO → O=C(O)C1(B(O)O)CS1 + water, O: -372.2
O=CC1(B(O)O)CS1 + methylamine, CN → CN=CC1(B(O)O)CS1 + water, O: -37.8
O=CC1(B(O)O)CS1 + chlorine, ClCl → O=CC1(B(O)O)SC1Cl + hydrogen chloride, Cl: -137.1
O=CC1(B(O)O)CS1 + water, O → OB(O)C1(C(O)O)CS1: -54.2
O=CC1(B(O)O)CS1 + hydroxylamine, NO → ON=CC1(B(O)O)CS1 + water, O: -55.8
O=CC1(B(O)O)CS1 + hydrogen peroxide, OO → O=CC1(B(O)O)CS1=O + water, O: -249.3
O=CC1(B(O)O)CS1 + hydrogen, [H][H] → OCC1(B(O)O)CS1: -74.8
O=CC1(B(O)O)CS1 + methanol, CO → COC(O)C1(B(O)O)CS1: -64.6
O=CC1(Cl)CCCC1 + methanol, CO → COC(O)C1(Cl)CCCC1: -59.0
O=CC1(Cl)CCCC1 + chlorine, ClCl → O=CC1(Cl)CCCC1Cl + hydrogen chloride, Cl: -122.3
O=CC1(Cl)CCCC1 + hydrogen, [H][H] → OCC1(Cl)CCCC1: -85.7
O=CC1(Cl)CCCC1 + water, O → OC(O)C1(Cl)CCCC1: -39.0
O=CC1(Cl)CCCC1 → O=CC1=CCCC1 + hydrogen chloride, Cl: 40.4
O=CC1(Cl)CCCC1 + hydrogen cyanide, C#N → N#CC(O)C1(Cl)CCCC1: -63.6
O=CC1(Cl)CCCC1 + hydroxylamine, NO → ON=CC1(Cl)CCCC1 + water, O: -54.6
O=CC1(Cl)CCCC1 + methylamine, CN → CN=CC1(Cl)CCCC1 + water, O: -23.5
O=CC1(O)CCCCO1 + methane, C → formaldehyde, C=O + CC1(O)CCCCO1: 31.2
O=CC1(O)CCCCO1 → O=CC1=CCCCO1 + water, O: 53.4
O=CC1(O)CCCCO1 + hydrogen, [H][H] → OCC1(O)CCCCO1: -86.8
O=CC1(O)CCCCO1 + chlorine, ClCl → O=CC1(O)OCCCC1Cl + hydrogen chloride, Cl: -122.7
O=CC1(O)CCCCO1 + hydroxylamine, NO → ON=CC1(O)CCCCO1 + water, O: -53.3
O=CC1(O)CCCCO1 + hydrogen peroxide, OO → O=C(O)C1(O)CCCCO1 + water, O: -361.3
O=CC1(O)CCCCO1 + hydrogen cyanide, C#N → N#CC(O)C1(O)CCCCO1: -72.3
O=CC1(O)CCCCO1 + methanol, CO → COC(O)C1(O)CCCCO1: -62.5